Electron affinities of radicals, computed (gas phase, 298.15 K, ±0.5 kcal/mol)

| radical | anion | electron affinity (kcal/mol) |
| --- | --- | --- |
| [O]C(=O)C1CCC1C1CCC1 | O=C([O-])C1CCC1C1CCC1 | 78.6 |
| O=C(O)[C]1CCC1C1CCC1 | O=C(O)[C-]1CCC1C1CCC1 | 37.1 |
| [O]C(=O)C1CCC1CO | O=C([O-])C1CCC1CO | 90.6 |
| O=C(O)[C]1CCC1CO | O=C(O)[C-]1CCC1CO | 45.7 |
| [O]C(=O)C1CCC1S | O=C([O-])C1CCC1S | 84.7 |
| O=C(O)[C]1CCC1S | O=C(O)[C-]1CCC1S | 44.8 |
| O=C(O)C1CCC1[S] | O=C(O)C1CCC1[S-] | 67.1 |